Bond lengths and angles (computed, gas phase, atoms numbered as in the SMILES, hydrogens last):

CC(=O)OC[C@@](O)(C#N)c1ccccc1

{"bond": "C1-C2", "length_angstrom": 1.494}
{"bond": "C2=O3", "length_angstrom": 1.210}
{"bond": "C2-O4", "length_angstrom": 1.339}
{"bond": "O4-C5", "length_angstrom": 1.433}
{"bond": "C5-C6", "length_angstrom": 1.549}
{"bond": "C6-O7", "length_angstrom": 1.401}
{"bond": "C6-C8", "length_angstrom": 1.486}
{"bond": "C8#N9", "length_angstrom": 1.156}
{"bond": "C6-C10", "length_angstrom": 1.522}
{"bond": "C10:C11", "length_angstrom": 1.390}
{"bond": "C11:C12", "length_angstrom": 1.392}
{"bond": "C12:C13", "length_angstrom": 1.389}
{"bond": "C13:C14", "length_angstrom": 1.392}
{"bond": "C14:C15", "length_angstrom": 1.389}
{"bond": "C15:C10", "length_angstrom": 1.394}

{"angle": "C1-C2-O3", "value_degrees": 125.1}
{"angle": "C1-C2-O4", "value_degrees": 111.4}
{"angle": "O3-C2-O4", "value_degrees": 123.5}
{"angle": "C2-O4-C5", "value_degrees": 118.1}
{"angle": "O4-C5-C6", "value_degrees": 115.4}
{"angle": "C5-C6-O7", "value_degrees": 112.3}
{"angle": "C5-C6-C8", "value_degrees": 108.1}
{"angle": "C5-C6-C10", "value_degrees": 107.7}
{"angle": "O7-C6-C8", "value_degrees": 110.1}
{"angle": "O7-C6-C10", "value_degrees": 108.5}
{"angle": "C8-C6-C10", "value_degrees": 110.2}
{"angle": "C6-C8-N9", "value_degrees": 177.5}
{"angle": "C6-C10-C11", "value_degrees": 119.6}
{"angle": "C6-C10-C15", "value_degrees": 120.4}

CC(=O)OC[C@@](O)(C#N)c1ccco1

{"bond": "C1-C2", "length_angstrom": 1.494}
{"bond": "C2=O3", "length_angstrom": 1.210}
{"bond": "C2-O4", "length_angstrom": 1.339}
{"bond": "O4-C5", "length_angstrom": 1.432}
{"bond": "C5-C6", "length_angstrom": 1.546}
{"bond": "C6-O7", "length_angstrom": 1.400}
{"bond": "C6-C8", "length_angstrom": 1.488}
{"bond": "C8#N9", "length_angstrom": 1.156}
{"bond": "C6-C10", "length_angstrom": 1.498}
{"bond": "C10:C11", "length_angstrom": 1.353}
{"bond": "C11:C12", "length_angstrom": 1.434}
{"bond": "C12:C13", "length_angstrom": 1.354}
{"bond": "C13:O14", "length_angstrom": 1.363}
{"bond": "O14:C10", "length_angstrom": 1.359}

{"angle": "C1-C2-O3", "value_degrees": 125.2}
{"angle": "C1-C2-O4", "value_degrees": 111.4}
{"angle": "O3-C2-O4", "value_degrees": 123.4}
{"angle": "C2-O4-C5", "value_degrees": 117.7}
{"angle": "O4-C5-C6", "value_degrees": 115.0}
{"angle": "C5-C6-O7", "value_degrees": 113.1}
{"angle": "C5-C6-C8", "value_degrees": 108.5}
{"angle": "C5-C6-C10", "value_degrees": 108.7}
{"angle": "O7-C6-C8", "value_degrees": 110.6}
{"angle": "O7-C6-C10", "value_degrees": 105.9}
{"angle": "C8-C6-C10", "value_degrees": 110.0}
{"angle": "C6-C8-N9", "value_degrees": 177.7}
{"angle": "C6-C10-C11", "value_degrees": 131.8}
{"angle": "C6-C10-O14", "value_degrees": 117.0}

CC(=O)OC[C@@](O)(F)C#N

{"bond": "C1-C2", "length_angstrom": 1.493}
{"bond": "C2=O3", "length_angstrom": 1.208}
{"bond": "C2-O4", "length_angstrom": 1.349}
{"bond": "O4-C5", "length_angstrom": 1.423}
{"bond": "C5-C6", "length_angstrom": 1.526}
{"bond": "C6-O7", "length_angstrom": 1.361}
{"bond": "C6-F8", "length_angstrom": 1.383}
{"bond": "C6-C9", "length_angstrom": 1.483}
{"bond": "C9#N10", "length_angstrom": 1.155}

{"angle": "C1-C2-O3", "value_degrees": 125.8}
{"angle": "C1-C2-O4", "value_degrees": 111.2}
{"angle": "O3-C2-O4", "value_degrees": 123.0}
{"angle": "C2-O4-C5", "value_degrees": 116.2}
{"angle": "O4-C5-C6", "value_degrees": 112.2}
{"angle": "C5-C6-O7", "value_degrees": 114.5}
{"angle": "C5-C6-F8", "value_degrees": 104.5}
{"angle": "C5-C6-C9", "value_degrees": 111.6}
{"angle": "O7-C6-F8", "value_degrees": 110.7}
{"angle": "O7-C6-C9", "value_degrees": 108.4}
{"angle": "F8-C6-C9", "value_degrees": 106.9}
{"angle": "C6-C9-N10", "value_degrees": 176.9}

CC(C)(C)[C@@](O)(C#N)CC(F)(F)F

{"bond": "C1-C2", "length_angstrom": 1.528}
{"bond": "C2-C3", "length_angstrom": 1.529}
{"bond": "C2-C4", "length_angstrom": 1.530}
{"bond": "C2-C5", "length_angstrom": 1.560}
{"bond": "C5-O6", "length_angstrom": 1.414}
{"bond": "C5-C7", "length_angstrom": 1.485}
{"bond": "C7#N8", "length_angstrom": 1.156}
{"bond": "C5-C9", "length_angstrom": 1.537}
{"bond": "C9-C10", "length_angstrom": 1.510}
{"bond": "C10-F11", "length_angstrom": 1.330}
{"bond": "C10-F12", "length_angstrom": 1.349}
{"bond": "C10-F13", "length_angstrom": 1.336}

{"angle": "C1-C2-C3", "value_degrees": 109.7}
{"angle": "C1-C2-C4", "value_degrees": 108.9}
{"angle": "C1-C2-C5", "value_degrees": 111.0}
{"angle": "C3-C2-C4", "value_degrees": 109.0}
{"angle": "C3-C2-C5", "value_degrees": 109.7}
{"angle": "C4-C2-C5", "value_degrees": 108.5}
{"angle": "C2-C5-O6", "value_degrees": 106.5}
{"angle": "C2-C5-C7", "value_degrees": 108.4}
{"angle": "C2-C5-C9", "value_degrees": 111.5}
{"angle": "O6-C5-C7", "value_degrees": 109.2}
{"angle": "O6-C5-C9", "value_degrees": 110.4}
{"angle": "C7-C5-C9", "value_degrees": 110.7}
{"angle": "C5-C7-N8", "value_degrees": 178.8}
{"angle": "C5-C9-C10", "value_degrees": 116.2}

CC(C)(C)[C@@](O)(C#N)CN

{"bond": "C1-C2", "length_angstrom": 1.528}
{"bond": "C2-C3", "length_angstrom": 1.528}
{"bond": "C2-C4", "length_angstrom": 1.529}
{"bond": "C2-C5", "length_angstrom": 1.549}
{"bond": "C5-O6", "length_angstrom": 1.407}
{"bond": "C5-C7", "length_angstrom": 1.492}
{"bond": "C7#N8", "length_angstrom": 1.157}
{"bond": "C5-C9", "length_angstrom": 1.538}
{"bond": "C9-N10", "length_angstrom": 1.461}

{"angle": "C1-C2-C3", "value_degrees": 109.6}
{"angle": "C1-C2-C4", "value_degrees": 108.9}
{"angle": "C1-C2-C5", "value_degrees": 109.8}
{"angle": "C3-C2-C4", "value_degrees": 109.3}
{"angle": "C3-C2-C5", "value_degrees": 110.6}
{"angle": "C4-C2-C5", "value_degrees": 108.5}
{"angle": "C2-C5-O6", "value_degrees": 108.7}
{"angle": "C2-C5-C7", "value_degrees": 109.4}
{"angle": "C2-C5-C9", "value_degrees": 114.8}
{"angle": "O6-C5-C7", "value_degrees": 109.0}
{"angle": "O6-C5-C9", "value_degrees": 108.5}
{"angle": "C7-C5-C9", "value_degrees": 106.2}
{"angle": "C5-C7-N8", "value_degrees": 176.5}
{"angle": "C5-C9-N10", "value_degrees": 107.6}

CC(C)(C)[C@@](O)(C#N)C[N+](=O)[O-]

{"bond": "C1-C2", "length_angstrom": 1.529}
{"bond": "C2-C3", "length_angstrom": 1.529}
{"bond": "C2-C4", "length_angstrom": 1.528}
{"bond": "C2-C5", "length_angstrom": 1.558}
{"bond": "C5-O6", "length_angstrom": 1.405}
{"bond": "C5-C7", "length_angstrom": 1.487}
{"bond": "C7#N8", "length_angstrom": 1.156}
{"bond": "C5-C9", "length_angstrom": 1.533}
{"bond": "C9-N10", "length_angstrom": 1.498}
{"bond": "N10=O11", "length_angstrom": 1.214}
{"bond": "N10-O12", "length_angstrom": 1.228}

{"angle": "C1-C2-C3", "value_degrees": 109.2}
{"angle": "C1-C2-C4", "value_degrees": 109.0}
{"angle": "C1-C2-C5", "value_degrees": 108.0}
{"angle": "C3-C2-C4", "value_degrees": 109.8}
{"angle": "C3-C2-C5", "value_degrees": 109.5}
{"angle": "C4-C2-C5", "value_degrees": 111.2}
{"angle": "C2-C5-O6", "value_degrees": 107.6}
{"angle": "C2-C5-C7", "value_degrees": 109.1}
{"angle": "C2-C5-C9", "value_degrees": 111.1}
{"angle": "O6-C5-C7", "value_degrees": 110.1}
{"angle": "O6-C5-C9", "value_degrees": 110.9}
{"angle": "C7-C5-C9", "value_degrees": 108.1}
{"angle": "C5-C7-N8", "value_degrees": 178.7}
{"angle": "C5-C9-N10", "value_degrees": 112.4}